Conformers, computed (gas phase, atoms numbered as in the SMILES, hydrogens last, ±0.1 kcal/mol)

**CC(=O)Oc1ccc(C(C)(C)C)nc1**

| conformer | shape | relative energy (kcal/mol) |
| --- | --- | --- |
| 1 | C1-C2-O4-C5 179°; C2-O4-C5-C6 60°; C7-C8-C9-C10 120° | 0.00 |
| 2 | C1-C2-O4-C5 -179°; C2-O4-C5-C6 60°; C7-C8-C9-C10 63° | 0.86 |
| 3 | C1-C2-O4-C5 -178°; C2-O4-C5-C6 62°; C7-C8-C9-C10 -174° | 0.92 |
| 4 | C1-C2-O4-C5 0°; C2-O4-C5-C6 93°; C7-C8-C9-C10 -121° | 4.28 |
| 5 | C1-C2-O4-C5 -1°; C2-O4-C5-C6 -92°; C7-C8-C9-C10 66° | 5.18 |

**CS[C@@H]1C[C@@H](C=O)[C@H](N)C[C@H](NC[C@H]2CCCN2)C[C@@H]1[Si](C)(C)C**

| conformer | shape | relative energy (kcal/mol) |
| --- | --- | --- |
| 1 | C1-S2-C3-C4 -165°; C4-C5-C6-O7 131°; C5-C8-N9-H34 -179°; C10-C11-N12-C13 67°; C11-N12-C13-C14 47° | 0.00 |
| 2 | C1-S2-C3-C4 -166°; C4-C5-C6-O7 133°; C5-C8-N9-H34 -179°; C10-C11-N12-C13 78°; C11-N12-C13-C14 96° | 0.12 |
| 3 | C1-S2-C3-C4 -68°; C4-C5-C6-O7 9°; C5-C8-N9-H34 -73°; C10-C11-N12-C13 63°; C11-N12-C13-C14 66° | 1.47 |
| 4 | C1-S2-C3-C4 -164°; C4-C5-C6-O7 131°; C5-C8-N9-H34 -178°; C10-C11-N12-C13 124°; C11-N12-C13-C14 72° | 1.97 |
| 5 | C1-S2-C3-C4 -94°; C4-C5-C6-O7 127°; C5-C8-N9-H34 57°; C10-C11-N12-C13 80°; C11-N12-C13-C14 -173° | 3.42 |

**CS[C@@H]1C[C@H](C=O)[C@@H](N)C[C@@H](NC[C@@H]2CCCN2)C[C@H]1[Si](C)(C)C**

| conformer | shape | relative energy (kcal/mol) |
| --- | --- | --- |
| 1 | C1-S2-C3-C4 -70°; C4-C5-C6-O7 60°; C5-C8-N9-H34 -175°; C10-C11-N12-C13 -70°; C11-N12-C13-C14 -160° | 0.00 |
| 2 | C1-S2-C3-C4 -71°; C4-C5-C6-O7 58°; C5-C8-N9-H34 -174°; C10-C11-N12-C13 -81°; C11-N12-C13-C14 156° | 0.88 |
| 3 | C1-S2-C3-C4 62°; C4-C5-C6-O7 89°; C5-C8-N9-H34 -177°; C10-C11-N12-C13 -85°; C11-N12-C13-C14 -96° | 5.65 |
| 4 | C1-S2-C3-C4 -72°; C4-C5-C6-O7 97°; C5-C8-N9-H34 66°; C10-C11-N12-C13 -81°; C11-N12-C13-C14 -176° | 6.32 |
| 5 | C1-S2-C3-C4 54°; C4-C5-C6-O7 111°; C5-C8-N9-H34 -177°; C10-C11-N12-C13 -81°; C11-N12-C13-C14 161° | 6.57 |

**CS[C@@H]1C[C@H](C=O)[C@@H](N)C[C@H](NC[C@@H]2CCCN2)C[C@H]1[Si](C)(C)C**

| conformer | shape | relative energy (kcal/mol) |
| --- | --- | --- |
| 1 | C1-S2-C3-C4 -70°; C4-C5-C6-O7 -114°; C5-C8-N9-H34 64°; C10-C11-N12-C13 56°; C11-N12-C13-C14 168°; hydrogen bond N9-H···O7 2.26 Å | 0.00 |
| 2 | C1-S2-C3-C4 -67°; C4-C5-C6-O7 19°; C5-C8-N9-H34 70°; C10-C11-N12-C13 57°; C11-N12-C13-C14 165° | 1.20 |
| 3 | C1-S2-C3-C4 67°; C4-C5-C6-O7 115°; C5-C8-N9-H34 60°; C10-C11-N12-C13 158°; C11-N12-C13-C14 -179° | 1.46 |
| 4 | C1-S2-C3-C4 -70°; C4-C5-C6-O7 90°; C5-C8-N9-H34 -177°; C10-C11-N12-C13 -66°; C11-N12-C13-C14 -167° | 1.95 |
| 5 | C1-S2-C3-C4 -72°; C4-C5-C6-O7 -154°; C5-C8-N9-H34 -60°; C10-C11-N12-C13 85°; C11-N12-C13-C14 -169° | 3.32 |

**CC(C)[C@@H]1CNCC[C@@H]1/N=C\[C@H]1CCCO1**

| conformer | shape | relative energy (kcal/mol) |
| --- | --- | --- |
| 1 | C1-C2-C4-C5 179°; C8-C9-N10-C11 89°; N10-C11-C12-C13 103°; C2 on C4 equatorial; N10 on C9 axial | 0.00 |
| 2 | C1-C2-C4-C5 -180°; C8-C9-N10-C11 90°; N10-C11-C12-C13 96°; C2 on C4 equatorial; N10 on C9 axial | 0.01 |
| 3 | C1-C2-C4-C5 -179°; C8-C9-N10-C11 90°; N10-C11-C12-C13 91°; C2 on C4 equatorial; N10 on C9 axial | 0.69 |
| 4 | C1-C2-C4-C5 57°; C8-C9-N10-C11 92°; N10-C11-C12-C13 85°; C2 on C4 equatorial; N10 on C9 axial | 2.30 |
| 5 | C1-C2-C4-C5 51°; C8-C9-N10-C11 101°; N10-C11-C12-C13 178°; C2 on C4 equatorial; N10 on C9 axial | 3.45 |

**O=[N+]([O-])c1ccc(COC(=S)CB(O)O)cc1**

| conformer | shape | relative energy (kcal/mol) |
| --- | --- | --- |
| 1 | O1-N2-C4-C5 -180°; C6-C7-C8-O9 77°; C7-C8-O9-C10 -177°; C8-O9-C10-S11 -1°; O9-C10-C12-B13 -121° | 0.00 |
| 2 | O1-N2-C4-C5 -177°; C6-C7-C8-O9 -108°; C7-C8-O9-C10 91°; C8-O9-C10-S11 3°; O9-C10-C12-B13 72° | 1.26 |
| 3 | O1-N2-C4-C5 -179°; C6-C7-C8-O9 90°; C7-C8-O9-C10 -177°; C8-O9-C10-S11 0°; O9-C10-C12-B13 -61° | 1.26 |